# Reaction energies (calculated, isolated molecules, 298.15 K, from a machine-learned potential, ±0.7 kcal/mol)

reaction	type	reaction enthalpy (kcal/mol)	ΔG (kcal/mol)
CCC(=O)ON=CF + chlorine (ClCl) ⇌ CC(Cl)C(=O)ON=CF + hydrogen chloride (Cl)	chlorination of a saturated carbon	-25.6	-24.7
CCC(=O)ON=CF + hydrogen ([H][H]) ⇌ CCC(=O)ONCF	hydrogenation of the C=N bond	-24.2	-15.2
CCC(=O)ON=CF + chlorine (ClCl) ⇌ O=C(CCCl)ON=CF + hydrogen chloride (Cl)	chlorination of a saturated carbon	-27.1	-26.8
CCC(=O)ON=CF + methane (C) ⇌ propane (CCC) + O=CON=CF	exchange of groups with methane	9.5	8.3
CCC(=O)ON=Cc1ccc(F)cc1 + hydrogen ([H][H]) ⇌ CCC(=O)ONCc1ccc(F)cc1	hydrogenation of the C=N bond	-17.0	-7.3
CCC(=O)ON=Cc1ccc(F)cc1 + chlorine (ClCl) ⇌ O=C(CCCl)ON=Cc1ccc(F)cc1 + hydrogen chloride (Cl)	chlorination of a saturated carbon	-27.4	-26.7
CCC(=O)ON=Cc1ccc(F)cc1 + chlorine (ClCl) ⇌ CC(Cl)C(=O)ON=Cc1ccc(F)cc1 + hydrogen chloride (Cl)	chlorination of a saturated carbon	-26.1	-25.0
CCC(=O)ON=Cc1ccc(F)cc1 + chlorine (ClCl) ⇌ CCC(=O)ON=Cc1ccc(F)cc1Cl + hydrogen chloride (Cl)	chlorination of the aromatic ring	-27.6	-27.0
CCC(=O)ON=Cc1ccc(F)cc1 + chlorine (ClCl) ⇌ CCC(=O)ON=Cc1ccc(F)c(Cl)c1 + hydrogen chloride (Cl)	chlorination of the aromatic ring	-26.2	-25.6
CCC(=O)ON=Cc1ccc(F)cc1 + nitric acid (O[N+](=O)[O-]) ⇌ CCC(=O)ON=Cc1ccc(F)c([N+](=O)[O-])c1 + water (O)	nitration of the aromatic ring with nitric acid	-22.5	-20.9
CCC(=O)ON=Cc1ccc(F)cc1 + methane (C) ⇌ ethane (CC) + CC(=O)ON=Cc1ccc(F)cc1	exchange of groups with methane	2.9	1.5
CCC(=O)ON=Cc1ccc(F)cc1 + nitric acid (O[N+](=O)[O-]) ⇌ CCC(=O)ON=Cc1ccc(F)cc1[N+](=O)[O-] + water (O)	nitration of the aromatic ring with nitric acid	-24.4	-22.7
CCC=NOC(=O)CC(=O)O + methane (C) ⇌ ethane (CC) + CC=NOC(=O)CC(=O)O	exchange of groups with methane	2.6	1.3
CCC=NOC(=O)CC(=O)O + methane (C) ⇌ propionic acid (CCC(=O)O) + CCC=NOC=O	exchange of groups with methane	5.0	1.9
CCC=NOC(=O)CC(=O)O + methanol (CO) ⇌ CCC=NOC(=O)CC(=O)OC + water (O)	esterification with methanol	-5.0	-3.9
CCC=NOC(=O)CC(=O)O + chlorine (ClCl) ⇌ CCC=NOC(=O)C(Cl)C(=O)O + hydrogen chloride (Cl)	chlorination of a saturated carbon	-21.2	-20.4
CCC=NOC(=O)CC(=O)O + chlorine (ClCl) ⇌ O=C(O)CC(=O)ON=CCCCl + hydrogen chloride (Cl)	chlorination of a saturated carbon	-27.4	-26.8
CCC=NOC(=O)CC(=O)O + methylamine (CN) ⇌ CCC=NOC(=O)CC(=O)NC + water (O)	condensation of the acid with methylamine	-9.2	-8.9
CCC=NOC(=O)CC(=O)O ⇌ CCC=NOC(C)=O + carbon dioxide (O=C=O)	loss of carbon dioxide	-9.7	-20.7
CCC=NOC(=O)CC(=O)O + hydrogen ([H][H]) ⇌ CCCNOC(=O)CC(=O)O	hydrogenation of the C=N bond	-18.2	-9.7
CCC=NOC(C)=O + methane (C) ⇌ C=NOC(C)=O + propane (CCC)	exchange of groups with methane	7.9	6.5
CCC=NOC(C)=O + chlorine (ClCl) ⇌ CCC=NOC(=O)CCl + hydrogen chloride (Cl)	chlorination of a saturated carbon	-23.0	-22.3
CCC=NOC(C)=O + chlorine (ClCl) ⇌ CC(=O)ON=CCCCl + hydrogen chloride (Cl)	chlorination of a saturated carbon	-27.9	-28.3
CCC=NOC(C)=O + hydrogen ([H][H]) ⇌ CCCNOC(C)=O	hydrogenation of the C=N bond	-18.4	-10.2
CCC=NOC(C)=O + methane (C) ⇌ ethane (CC) + CCC=NOC=O	exchange of groups with methane	8.3	7.4